# Calculated bond lengths and angles (isolated molecules, atoms numbered as in the SMILES, hydrogens last)

## N#C[C@@H]1CCC[C@@H](Cl)O1

bond    length (Å)
N1#C2   1.155
C2-C3   1.467
C3-C4   1.524
C4-C5   1.524
C5-C6   1.523
C6-C7   1.516
C7-Cl8  1.818
C7-O9   1.389
O9-C3   1.425
C3-H10  1.094
C4-H11  1.089
C4-H12  1.091
C5-H13  1.091
C5-H14  1.089
C6-H15  1.093
C6-H16  1.088
C7-H17  1.084

angle      value (degrees)
N1-C2-C3   177.1
C2-C3-C4   111.5
C2-C3-O9   106.5
C4-C3-O9   111.8
C3-C4-C5   109.1
C4-C5-C6   109.6
C5-C6-C7   111.3
C6-C7-Cl8  109.6
C6-C7-O9   113.1
Cl8-C7-O9  110.6
C7-O9-C3   113.9

## N#C[C@@H]1CCC[C@H](Cl)O1

bond    length (Å)
N1#C2   1.155
C2-C3   1.467
C3-C4   1.524
C4-C5   1.524
C5-C6   1.527
C6-C7   1.513
C7-Cl8  1.767
C7-O9   1.410
O9-C3   1.421
C3-H10  1.098
C4-H11  1.090
C4-H12  1.091
C5-H13  1.089
C5-H14  1.093
C6-H15  1.089
C6-H16  1.091
C7-H17  1.094

angle      value (degrees)
N1-C2-C3   177.0
C2-C3-C4   111.5
C2-C3-O9   107.0
C4-C3-O9   111.4
C3-C4-C5   109.0
C4-C5-C6   110.3
C5-C6-C7   109.1
C6-C7-Cl8  111.3
C6-C7-O9   111.6
Cl8-C7-O9  106.4
C7-O9-C3   110.7

## N#C[C@@H]1CCC[C@@H](O)O1

bond    length (Å)
N1#C2   1.156
C2-C3   1.468
C3-C4   1.524
C4-C5   1.524
C5-C6   1.524
C6-C7   1.515
C7-O8   1.404
C7-O9   1.417
O9-C3   1.422
C3-H10  1.094
C4-H11  1.091
C4-H12  1.090
C5-H13  1.091
C5-H14  1.089
C6-H15  1.089
C6-H16  1.091
C7-H17  1.090
O8-H18  0.960

angle     value (degrees)
N1-C2-C3  177.6
C2-C3-C4  111.5
C2-C3-O9  106.6
C4-C3-O9  111.8
C3-C4-C5  108.8
C4-C5-C6  109.6
C5-C6-C7  110.8
C6-C7-O8  107.9
C6-C7-O9  111.9
O8-C7-O9  111.2
C7-O9-C3  112.8

## N#C[C@@H]1CCC[C@H](S)O1

bond    length (Å)
N1#C2   1.155
C2-C3   1.468
C3-C4   1.524
C4-C5   1.523
C5-C6   1.526
C6-C7   1.519
C7-S8   1.795
C7-O9   1.424
O9-C3   1.419
C3-H10  1.098
C4-H11  1.090
C4-H12  1.091
C5-H13  1.089
C5-H14  1.094
C6-H15  1.092
C6-H16  1.089
C7-H17  1.098
S8-H18  1.338

angle     value (degrees)
N1-C2-C3  177.4
C2-C3-C4  111.4
C2-C3-O9  107.1
C4-C3-O9  111.6
C3-C4-C5  108.9
C4-C5-C6  110.3
C5-C6-C7  110.1
C6-C7-S8  113.8
C6-C7-O9  110.8
S8-C7-O9  108.5
C7-O9-C3  111.3

## NC(=O)[C@@H]1CCC[C@@H](Cc2ccccc2)O1

bond     length (Å)
N1-C2    1.348
C2=O3    1.217
C2-C4    1.520
C4-C5    1.522
C5-C6    1.523
C6-C7    1.525
C7-C8    1.524
C8-C9    1.533
C9-C10   1.504
C10:C11  1.394
C11:C12  1.391
C12:C13  1.390
C13:C14  1.391
C14:C15  1.390
C8-O16   1.430
O16-C4   1.421
C15:C10  1.396
N1-H17   1.002
N1-H18   1.002
C4-H19   1.095
C5-H20   1.093
C5-H21   1.089
C6-H22   1.090
C6-H23   1.093
C7-H24   1.091
C7-H25   1.092
C8-H26   1.091
C9-H27   1.091
C9-H28   1.090
C11-H29  1.083
C12-H30  1.081
C13-H31  1.081
C14-H32  1.081
C15-H33  1.083

angle       value (degrees)
N1-C2-O3    124.2
N1-C2-C4    115.5
O3-C2-C4    120.3
C2-C4-C5    110.2
C2-C4-O16   109.1
C5-C4-O16   111.5
C4-C5-C6    109.7
C5-C6-C7    109.6
C6-C7-C8    111.6
C7-C8-C9    114.0
C7-C8-O16   110.7
C9-C8-O16   111.0
C8-C9-C10   111.7
C9-C10-C11  121.1

## NC(=O)[C@@H]1CCC[C@H](Cc2ccccc2)O1

bond     length (Å)
N1-C2    1.349
C2=O3    1.217
C2-C4    1.521
C4-C5    1.518
C5-C6    1.524
C6-C7    1.526
C7-C8    1.520
C8-C9    1.521
C9-C10   1.503
C10:C11  1.395
C11:C12  1.391
C12:C13  1.391
C13:C14  1.390
C14:C15  1.391
C8-O16   1.422
O16-C4   1.418
C15:C10  1.394
N1-H17   1.003
N1-H18   1.004
C4-H19   1.100
C5-H20   1.088
C5-H21   1.092
C6-H22   1.090
C6-H23   1.094
C7-H24   1.093
C7-H25   1.092
C8-H26   1.100
C9-H27   1.092
C9-H28   1.092
C11-H29  1.083
C12-H30  1.081
C13-H31  1.081
C14-H32  1.081
C15-H33  1.083

angle       value (degrees)
N1-C2-O3    124.2
N1-C2-C4    114.9
O3-C2-C4    120.8
C2-C4-C5    112.3
C2-C4-O16   108.9
C5-C4-O16   111.1
C4-C5-C6    109.1
C5-C6-C7    110.3
C6-C7-C8    110.8
C7-C8-C9    112.7
C7-C8-O16   110.3
C9-C8-O16   106.7
C8-C9-C10   112.6
C9-C10-C11  120.7